Acidities of CCc1cc(N)ccn1 (computed, isolated molecules, 298.15 K, ±2 kJ/mol)

{"ion_formed": "CCc1cc([NH-])ccn1", "atom": "N", "deprotonation_enthalpy_kj_per_mol": 1496}